# Bond strengths (calculated, isolated molecules, 298.15 K, ±0.5 kcal/mol)

## CC(=O)COC(=O)CC(=O)N=[N+]=[N-]

bond	radicals formed	bond dissociation enthalpy (kcal/mol)
C-O	CC(=O)C[O] + [N-]=[N+]=NC(=O)C[C]=O	99.5
C-H	[CH2]C(=O)COC(=O)CC(=O)N=[N+]=[N-] + [H]	96.9
C-H	CC(=O)COC(=O)[CH]C(=O)N=[N+]=[N-] + [H]	96.1
C-H	CC(=O)[CH]OC(=O)CC(=O)N=[N+]=[N-] + [H]	91.8
C-C	CC(=O)CO[C]=O + [CH2]C(=O)N=[N+]=[N-]	87.6
C-C	[CH3] + [N-]=[N+]=NC(=O)CC(=O)OC[C]=O	85.9
C-O	[CH2]C(C)=O + [N-]=[N+]=NC(=O)CC([O])=O	84.0
C-C	[CH2]C(=O)OCC(C)=O + [N-]=[N+]=N[C]=O	83.5
C-C	C[C]=O + [CH2]OC(=O)CC(=O)N=[N+]=[N-]	82.4
C-N	CC(=O)COC(=O)C[C]=O + [N]=[N+]=[N-]	78.1

## CC(=O)COC(=O)CC(C)(C)C

bond	radicals formed	bond dissociation enthalpy (kcal/mol)
C-H	[CH2]C(C)(C)CC(=O)OCC(C)=O + [H]	102.8
C-O	CC(=O)C[O] + CC(C)(C)C[C]=O	99.4
C-H	[CH2]C(=O)COC(=O)CC(C)(C)C + [H]	97.8
C-C	CC(=O)CO[C]=O + [CH2]C(C)(C)C	96.2
C-H	CC(=O)COC(=O)[CH]C(C)(C)C + [H]	95.5
C-H	CC(=O)[CH]OC(=O)CC(C)(C)C + [H]	90.4
C-C	C[C](C)CC(=O)OCC(C)=O + [CH3]	86.6
C-C	[CH3] + CC(C)(C)CC(=O)OC[C]=O	85.8
C-C	[CH2]C(=O)OCC(C)=O + C[C](C)C	84.0
C-C	C[C]=O + [CH2]OC(=O)CC(C)(C)C	82.4
C-O	[CH2]C(C)=O + CC(C)(C)CC([O])=O	82.2

## CC(=O)COC(=O)CC(F)(F)F

bond	radicals formed	bond dissociation enthalpy (kcal/mol)
C-F	CC(=O)COC(=O)C[C](F)F + [F]	126.7
C-H	CC(=O)COC(=O)[CH]C(F)(F)F + [H]	100.5
C-O	CC(=O)C[O] + O=[C]CC(F)(F)F	99.5
C-H	[CH2]C(=O)COC(=O)CC(F)(F)F + [H]	97.2
C-C	CC(=O)CO[C]=O + [CH2]C(F)(F)F	94.2
C-C	[CH2]C(=O)OCC(C)=O + F[C](F)F	93.6
C-H	CC(=O)[CH]OC(=O)CC(F)(F)F + [H]	92.1
C-C	[CH3] + O=[C]COC(=O)CC(F)(F)F	86.3
C-O	[CH2]C(C)=O + [O]C(=O)CC(F)(F)F	84.3
C-C	C[C]=O + [CH2]OC(=O)CC(F)(F)F	82.4